Calculated electron affinities of radicals (gas phase, 298.15 K, ±2 kJ/mol)

radical	anion	electron affinity (kJ/mol)
C=CC(OCC=C[O])c1cccs1	C=CC(OCC=C[O-])c1cccs1	225.8
C=CC(OCC=C[O])c1ccncc1	C=CC(OCC=C[O-])c1ccncc1	237.0